# Computed conformers (isolated molecules, atoms numbered as in the SMILES, hydrogens last, machine-learned potential, ±0.004 eV)

## C=C[C@H](C#CC)OC(=O)Cc1ccncc1

conformer	shape	relative energy (eV)
1	C1-C2-C3-C4 -2°; C2-C3-O7-C8 -80°; C3-O7-C8-O9 -3°; O7-C8-C10-C11 -83°; C8-C10-C11-C12 -86°	0.000
2	C1-C2-C3-C4 -131°; C2-C3-O7-C8 -84°; C3-O7-C8-O9 -6°; O7-C8-C10-C11 -81°; C8-C10-C11-C12 -83°	0.000
3	C1-C2-C3-C4 -1°; C2-C3-O7-C8 -80°; C3-O7-C8-O9 -4°; O7-C8-C10-C11 -82°; C8-C10-C11-C12 -82°	0.001
4	C1-C2-C3-C4 -132°; C2-C3-O7-C8 -86°; C3-O7-C8-O9 -7°; O7-C8-C10-C11 -87°; C8-C10-C11-C12 -68°	0.002
5	C1-C2-C3-C4 -5°; C2-C3-O7-C8 -151°; C3-O7-C8-O9 0°; O7-C8-C10-C11 -75°; C8-C10-C11-C12 95°	0.006

## C=C[C@H](C#N)OC(=O)CCC

conformer	shape	relative energy (eV)
1	C1-C2-C3-C4 -3°; C2-C3-O6-C7 -158°; C3-O6-C7-O8 3°; O6-C7-C9-C10 -164°; C7-C9-C10-C11 69°	0.000
2	C1-C2-C3-C4 1°; C2-C3-O6-C7 -85°; C3-O6-C7-O8 1°; O6-C7-C9-C10 -165°; C7-C9-C10-C11 68°	0.001
3	C1-C2-C3-C4 -2°; C2-C3-O6-C7 -157°; C3-O6-C7-O8 2°; O6-C7-C9-C10 -179°; C7-C9-C10-C11 180°	0.006
4	C1-C2-C3-C4 -3°; C2-C3-O6-C7 -157°; C3-O6-C7-O8 4°; O6-C7-C9-C10 68°; C7-C9-C10-C11 58°	0.008
5	C1-C2-C3-C4 -130°; C2-C3-O6-C7 -90°; C3-O6-C7-O8 -2°; O6-C7-C9-C10 -167°; C7-C9-C10-C11 70°	0.017

## C=C[C@H](C#N)OC(=O)CCO

conformer	shape	relative energy (eV)
1	C1-C2-C3-C4 -2°; C2-C3-O6-C7 -160°; C3-O6-C7-O8 0°; O6-C7-C9-C10 174°; C7-C9-C10-O11 64°; hydrogen bond O11-H···O8 2.21 Å	0.000
2	C1-C2-C3-C4 -120°; C2-C3-O6-C7 -161°; C3-O6-C7-O8 2°; O6-C7-C9-C10 -169°; C7-C9-C10-O11 -65°; hydrogen bond O11-H···O8 2.19 Å	0.032
3	C1-C2-C3-C4 125°; C2-C3-O6-C7 -161°; C3-O6-C7-O8 0°; O6-C7-C9-C10 174°; C7-C9-C10-O11 64°; hydrogen bond O11-H···O8 2.21 Å	0.039
4	C1-C2-C3-C4 -4°; C2-C3-O6-C7 -157°; C3-O6-C7-O8 0°; O6-C7-C9-C10 -141°; C7-C9-C10-O11 67°	0.080
5	C1-C2-C3-C4 -1°; C2-C3-O6-C7 -156°; C3-O6-C7-O8 2°; O6-C7-C9-C10 48°; C7-C9-C10-O11 -77°	0.090

## C=C[C@H](C#N)OC(=O)COC(F)(F)F

conformer	shape	relative energy (eV)
1	C1-C2-C3-C4 -3°; C2-C3-O6-C7 -159°; C3-O6-C7-O8 -2°; O6-C7-C9-O10 -23°; C7-C9-O10-C11 -86°	0.000
2	C1-C2-C3-C4 -3°; C2-C3-O6-C7 -155°; C3-O6-C7-O8 3°; O6-C7-C9-O10 -172°; C7-C9-O10-C11 92°	0.001
3	C1-C2-C3-C4 -131°; C2-C3-O6-C7 -90°; C3-O6-C7-O8 -3°; O6-C7-C9-O10 179°; C7-C9-O10-C11 95°	0.011
4	C1-C2-C3-C4 -131°; C2-C3-O6-C7 -88°; C3-O6-C7-O8 -4°; O6-C7-C9-O10 177°; C7-C9-O10-C11 -95°	0.014
5	C1-C2-C3-C4 -1°; C2-C3-O6-C7 -155°; C3-O6-C7-O8 2°; O6-C7-C9-O10 -176°; C7-C9-O10-C11 180°	0.018

## C=C[C@H](C#N)OC(=O)COc1ccccc1

conformer	shape	relative energy (eV)
1	C1-C2-C3-C4 129°; C2-C3-O6-C7 -142°; C3-O6-C7-O8 -2°; O6-C7-C9-O10 -19°; C7-C9-O10-C11 -66°	0.000
2	C1-C2-C3-C4 -4°; C2-C3-O6-C7 -154°; C3-O6-C7-O8 -4°; O6-C7-C9-O10 -24°; C7-C9-O10-C11 -66°	0.002
3	C1-C2-C3-C4 -127°; C2-C3-O6-C7 -87°; C3-O6-C7-O8 -8°; O6-C7-C9-O10 -25°; C7-C9-O10-C11 -66°	0.015
4	C1-C2-C3-C4 -2°; C2-C3-O6-C7 -159°; C3-O6-C7-O8 3°; O6-C7-C9-O10 -169°; C7-C9-O10-C11 74°	0.037
5	C1-C2-C3-C4 -121°; C2-C3-O6-C7 -159°; C3-O6-C7-O8 3°; O6-C7-C9-O10 177°; C7-C9-O10-C11 -76°	0.050

## C=C[C@H](C#N)OC(=O)Cc1ccco1

conformer	shape	relative energy (eV)
1	C1-C2-C3-C4 -3°; C2-C3-O6-C7 -157°; C3-O6-C7-O8 0°; O6-C7-C9-C10 -42°; C7-C9-C10-C11 116°	0.000
2	C1-C2-C3-C4 -2°; C2-C3-O6-C7 -157°; C3-O6-C7-O8 2°; O6-C7-C9-C10 -163°; C7-C9-C10-C11 -110°	0.005
3	C1-C2-C3-C4 -3°; C2-C3-O6-C7 -154°; C3-O6-C7-O8 2°; O6-C7-C9-C10 -158°; C7-C9-C10-C11 -109°	0.006
4	C1-C2-C3-C4 -3°; C2-C3-O6-C7 -158°; C3-O6-C7-O8 -2°; O6-C7-C9-C10 -103°; C7-C9-C10-C11 -110°	0.023
5	C1-C2-C3-C4 -131°; C2-C3-O6-C7 -87°; C3-O6-C7-O8 -7°; O6-C7-C9-C10 -82°; C7-C9-C10-C11 -98°	0.032